Geometry and vibrations (computed, gas phase, Å, at the energy minimum)

CC(=O)O[C@H]1C=C[C@H](CCO)C=C1, C10H14O3:

27
CC(=O)O[C@H]1C=C[C@H](CCO)C=C1
H 1.9931 1.1172 2.9626
C -0.6396 -1.7567 -2.7943
C 1.0488 1.1985 1.0344
H 1.8611 1.8432 0.6765
C -0.9503 0.9105 -0.4434
H -0.6961 -2.6360 -4.7248
H -1.8396 1.3149 -0.9098
C -0.2072 1.6673 0.3658
H -1.0935 -0.8961 -4.6925
C 0.6512 -0.9787 -0.1386
H 0.1174 0.6152 4.3546
H -1.4356 -1.1749 -0.5228
H -1.5589 0.9266 2.1273
C 1.0103 1.3831 2.5642
O -0.8830 -2.7598 -2.1730
C 1.3894 -0.2111 0.6629
H 0.0499 -0.5009 2.9924
H 0.8396 2.4362 2.7960
H 2.2955 -0.6189 1.0972
H 0.9465 -1.9956 -0.3589
C -0.6133 -0.5041 -0.7781
H 0.5747 -1.4122 -4.4996
H -0.5131 2.6875 0.5668
C -0.0418 0.5511 3.2799
O -1.3654 1.0153 3.0635
O -0.4821 -0.5452 -2.2277
C -0.4582 -1.6764 -4.2807

Harmonic vibrations (cm^-1): 29, 46, 59, 71, 92, 113, 172, 199, 242, 295, 338, 367, 397, 429, 464, 498, 517, 579, 609, 641, 685, 740, 763, 826, 884, 910, 922, 954, 956, 988, 998, 1011, 1017, 1048, 1062, 1073, 1085, 1119, 1138, 1184, 1193, 1219, 1239, 1278, 1298, 1357, 1367, 1382, 1396, 1405, 1411, 1427, 1436, 1448, 1478, 1481, 1488, 1514, 1686, 1730, 1794, 2992, 3018, 3031, 3058, 3066, 3082, 3103, 3142, 3152, 3157, 3182, 3182, 3193, 3818
Zero-point energy: 142.6 kcal/mol
Entropy at 298.15 K (vibrations below 60 cm^-1 counted as 60): 483.0 J/(mol K)
Rotational constants (GHz): 1.951, 0.380, 0.379

NC[C@@H]1C=CC2=CC=C[C@@H]21, C9H11N:

21
NC[C@@H]1C=CC2=CC=C[C@@H]21
C 0.2868 0.4989 -1.8220
H 0.2591 0.4721 2.9651
C -0.9727 0.1880 -2.2179
C -1.1955 0.6854 -0.0114
H 2.0581 -1.2956 1.5418
N 0.5681 -1.9788 0.2675
H -2.9376 -0.0246 -1.1196
H -2.1579 0.6180 2.0311
C 0.0014 0.5406 1.9167
H 1.1502 0.5674 -2.4658
C 0.2267 0.9677 -0.3998
H -0.1905 -1.9715 0.9377
C 1.5585 -0.9790 0.6242
H 2.3157 -0.9623 -0.1614
C -1.2566 0.6316 1.4370
C 1.0384 0.4577 0.8166
H 1.8999 1.0938 1.0333
H 0.1617 -1.7507 -0.6318
C -1.9023 0.2779 -1.0912
H 0.3476 2.0587 -0.4301
H -1.2591 -0.0953 -3.2201

Harmonic vibrations (cm^-1): 121, 139, 188, 241, 290, 345, 388, 452, 528, 594, 649, 695, 702, 758, 789, 838, 850, 866, 883, 896, 932, 945, 955, 986, 1004, 1024, 1077, 1101, 1114, 1151, 1160, 1183, 1233, 1246, 1294, 1302, 1333, 1359, 1386, 1396, 1406, 1491, 1536, 1583, 1641, 1664, 3002, 3033, 3049, 3082, 3188, 3201, 3219, 3219, 3228, 3490, 3574
Zero-point energy: 112.9 kcal/mol
Entropy at 298.15 K (vibrations below 60 cm^-1 counted as 60): 370.0 J/(mol K)
Rotational constants (GHz): 2.068, 1.451, 1.162

NC[C@@H]1C=CC2=CC=C[C@H]21, C9H11N:

21
NC[C@@H]1C=CC2=CC=C[C@H]21
C -0.2787 0.7170 -1.3879
C -0.3887 0.0257 0.8877
H -0.8528 -1.1024 2.6426
C 1.8195 1.0003 -0.3791
H -2.6307 -0.4018 0.6688
H 0.0142 2.2811 -2.8793
H 2.4788 2.4875 -1.8105
H 0.8696 -0.9865 2.2990
H -0.9888 -2.5880 0.7061
C 0.3929 1.6657 -2.0778
H -0.3809 0.9535 1.4674
H 0.1239 -3.1630 1.7428
C 1.7122 1.8149 -1.4550
C -1.7255 -0.0793 0.1699
H 2.7021 0.8712 0.2285
C -1.6513 0.3322 -1.1108
H -2.4836 0.4241 -1.7921
N -0.0824 -2.3991 1.1149
H 0.8684 -0.8756 -0.5692
C -0.1082 -1.1306 1.8372
C 0.5899 0.1530 -0.3031

Harmonic vibrations (cm^-1): 93, 113, 195, 224, 239, 278, 421, 437, 533, 582, 640, 665, 699, 746, 755, 831, 844, 863, 886, 914, 941, 951, 959, 996, 1013, 1044, 1090, 1102, 1127, 1146, 1176, 1183, 1215, 1238, 1281, 1311, 1332, 1355, 1374, 1388, 1425, 1516, 1546, 1589, 1645, 1656, 2976, 3004, 3033, 3069, 3176, 3200, 3217, 3218, 3227, 3505, 3596
Zero-point energy: 112.6 kcal/mol
Entropy at 298.15 K (vibrations below 60 cm^-1 counted as 60): 378.5 J/(mol K)
Rotational constants (GHz): 2.571, 1.111, 0.871

C=C[C@@H](N/C=C/[C@@H]1CO1)C1CCC1, C11H17NO:

30
C=C[C@@H](N/C=C/[C@@H]1CO1)C1CCC1
C 4.3141 0.7893 -1.8134
H -2.1996 -2.6839 0.7946
H 0.7550 -1.2023 0.9948
C -1.7468 -0.4791 1.0715
H 1.1973 0.1010 -1.6037
H 4.4231 -1.3841 -1.9692
H 3.0807 -1.5075 0.2004
H 0.1122 3.5295 0.7153
C -0.1802 1.4452 0.8641
O 3.3559 0.2637 -2.7367
C -0.2333 2.6215 0.2425
C -3.8069 -1.1007 1.0547
C 3.7775 -0.5688 -1.6572
H -1.0177 0.3510 -0.7482
C -3.0959 0.2672 1.1598
H -3.2840 0.8807 2.0375
H -2.4843 -1.6465 -0.6122
H 3.9328 1.5650 -1.1613
H -1.3789 -0.7129 2.0758
C 2.7584 -0.9005 -0.6381
C 1.4883 -0.4957 -0.7477
H -4.7033 -1.1579 0.4423
H -0.6234 2.7024 -0.7640
C -2.5000 -1.6888 0.4770
N 0.4481 -0.8208 0.1116
C -0.6355 0.1482 0.2574
H 5.3045 0.9396 -2.2248
H -3.2570 0.8713 0.2660
H -4.0246 -1.5096 2.0401
H 0.2233 1.3834 1.8711

Harmonic vibrations (cm^-1): 29, 41, 58, 76, 82, 108, 130, 150, 205, 229, 281, 326, 360, 419, 444, 448, 497, 617, 644, 669, 705, 784, 800, 804, 822, 885, 909, 935, 939, 941, 964, 969, 984, 996, 1014, 1049, 1064, 1087, 1102, 1140, 1157, 1161, 1177, 1178, 1208, 1221, 1256, 1258, 1261, 1269, 1279, 1282, 1289, 1303, 1320, 1326, 1354, 1401, 1428, 1462, 1482, 1490, 1492, 1517, 1521, 1689, 1726, 3016, 3030, 3056, 3063, 3068, 3105, 3116, 3116, 3124, 3130, 3135, 3143, 3157, 3180, 3205, 3233, 3558
Zero-point energy: 163.9 kcal/mol
Entropy at 298.15 K (vibrations below 60 cm^-1 counted as 60): 498.0 J/(mol K)
Rotational constants (GHz): 1.719, 0.332, 0.297

C=C[C@@H](N/C=C/[C@H]1CO1)C1CCC1, C11H17NO:

30
C=C[C@@H](N/C=C/[C@H]1CO1)C1CCC1
H 1.2500 -1.3554 3.0225
O -3.6966 2.7335 0.2393
C -1.6386 1.6018 -0.5546
H 3.0234 -2.3714 -0.3358
H 3.2044 -2.6355 2.1479
N -0.8843 -0.3552 0.6861
H -0.8618 1.5402 -1.3035
C -4.0232 2.4221 -1.1189
H -0.4908 -1.8574 -1.4997
C 0.3739 -0.4760 -0.0266
H 4.0358 -1.0715 2.1141
H -2.5195 0.8337 1.1764
H 1.8360 0.1085 2.2044
H -0.8217 -0.6101 1.6576
C 2.7507 -1.5392 0.3078
H 0.8118 -2.4074 0.7990
C 1.2770 -1.4199 0.7464
H 3.0895 -0.6100 -0.1520
C -2.6359 2.6821 -0.7156
C 3.1427 -1.6058 1.8006
H 0.6361 -0.9506 -3.4744
H 0.8736 0.5026 -0.0879
C 0.1666 -0.9983 -1.4198
C 1.7737 -0.9791 2.1458
C -1.7167 0.7276 0.4582
H -4.3205 1.3949 -1.2875
H -4.5929 3.1851 -1.6347
C 0.7725 -0.5075 -2.4988
H 1.4203 0.3580 -2.4318
H -2.2354 3.6600 -0.9644

Harmonic vibrations (cm^-1): 37, 48, 78, 84, 88, 119, 144, 171, 192, 233, 283, 331, 389, 433, 445, 476, 480, 576, 625, 676, 715, 787, 797, 803, 830, 893, 906, 918, 937, 940, 965, 971, 984, 995, 1019, 1029, 1067, 1080, 1103, 1122, 1149, 1161, 1178, 1190, 1207, 1236, 1246, 1259, 1265, 1274, 1281, 1293, 1302, 1310, 1327, 1344, 1351, 1391, 1430, 1457, 1482, 1490, 1513, 1517, 1523, 1690, 1720, 2954, 3046, 3051, 3060, 3071, 3106, 3111, 3118, 3123, 3136, 3137, 3156, 3186, 3199, 3205, 3233, 3606
Zero-point energy: 164.2 kcal/mol
Entropy at 298.15 K (vibrations below 60 cm^-1 counted as 60): 491.2 J/(mol K)
Rotational constants (GHz): 1.703, 0.346, 0.306

C=C[C@@H](N/C=C\[C@@H]1CO1)C1CCC1, C11H17NO:

30
C=C[C@@H](N/C=C\[C@@H]1CO1)C1CCC1
C -2.0205 -0.7296 -0.1494
C -0.9074 0.2748 -0.3084
H -0.8839 1.4133 2.0150
C -1.1664 0.4332 -2.9254
C 1.5584 -0.7442 3.2208
H 3.6868 -1.1761 2.7772
H -1.3367 1.2812 -0.2316
H 2.8798 0.0336 1.6459
C 0.4976 0.2763 3.1035
H -1.2700 -1.8014 1.5070
C -0.2848 0.1537 -1.6875
C 0.0570 1.1118 -3.5801
H 0.6535 -0.6870 0.6849
C -2.0538 -1.6930 0.7694
H -2.8751 -2.3938 0.8078
H 0.3952 2.2216 -1.7187
H 0.2038 0.7687 4.0183
H 0.6245 0.4023 -4.1800
H -1.6215 -0.4135 -3.4343
N 0.1336 0.1806 0.6950
H 1.7376 1.1117 -2.0502
C 0.6684 1.2667 -2.1695
C 2.7726 -0.7398 2.3967
H -0.1143 2.0129 -4.1638
H -1.9406 1.1650 -2.6875
H 1.6395 -1.2181 4.1924
O 1.7246 -1.6830 2.1347
C -0.1212 0.6455 1.9676
H 0.1924 -0.8257 -1.7808
H -2.8292 -0.6475 -0.8689

Harmonic vibrations (cm^-1): 30, 50, 66, 83, 99, 109, 148, 182, 231, 292, 308, 332, 359, 410, 442, 545, 571, 633, 683, 701, 732, 761, 783, 788, 821, 858, 912, 936, 943, 946, 948, 965, 966, 995, 1022, 1038, 1048, 1064, 1107, 1111, 1130, 1164, 1182, 1192, 1200, 1213, 1229, 1257, 1262, 1271, 1281, 1288, 1294, 1310, 1320, 1352, 1391, 1410, 1454, 1457, 1482, 1490, 1510, 1518, 1525, 1688, 1712, 2999, 3040, 3049, 3058, 3069, 3109, 3114, 3121, 3134, 3138, 3140, 3153, 3168, 3207, 3208, 3240, 3539
Zero-point energy: 164.5 kcal/mol
Entropy at 298.15 K (vibrations below 60 cm^-1 counted as 60): 486.0 J/(mol K)
Rotational constants (GHz): 1.321, 0.442, 0.382